# Geometry and vibrations (calculated, isolated molecules, Å, at the energy minimum)

## CC(=O)COC(=O)OB(O)C1CCCC1, C9H15BO5

30
CC(=O)COC(=O)OB(O)C1CCCC1
H -0.904 3.557 -1.600
O -2.181 -0.401 1.250
C 1.265 -3.861 0.774
H 0.048 -2.255 -1.435
C 0.495 4.077 -0.055
H -1.403 -3.220 -1.183
C -0.569 -2.286 0.631
H 0.792 3.602 -2.122
O -1.573 1.936 0.106
C 0.120 3.314 -1.316
C 0.863 -2.433 1.170
C 0.223 5.555 -0.102
H 2.339 -3.954 0.627
H 1.509 -1.708 0.668
H 1.116 -4.358 -1.364
C 0.464 -4.175 -0.511
B -1.089 -0.814 0.589
H 0.765 6.054 0.694
C -0.440 -2.951 -0.750
H 0.988 -4.554 1.568
O 0.285 1.916 -1.158
H -0.847 5.712 0.039
C -0.621 1.352 -0.362
H -2.341 0.543 1.098
H -1.241 -2.885 1.253
O 0.966 3.515 0.901
H 0.938 -2.257 2.242
O -0.320 0.073 -0.208
H -0.140 -5.070 -0.373
H 0.493 5.977 -1.069

Harmonic vibrations (cm^-1): 15, 22, 33, 46, 57, 72, 97, 103, 119, 180, 191, 229, 283, 330, 355, 357, 455, 464, 495, 584, 621, 656, 667, 735, 768, 792, 826, 831, 835, 846, 880, 904, 923, 958, 971, 978, 985, 1003, 1058, 1075, 1082, 1104, 1154, 1168, 1215, 1215, 1239, 1257, 1270, 1298, 1307, 1317, 1331, 1336, 1349, 1359, 1374, 1395, 1413, 1464, 1470, 1477, 1487, 1491, 1501, 1502, 1525, 1768, 1805, 3032, 3040, 3045, 3046, 3052, 3064, 3070, 3086, 3097, 3102, 3116, 3117, 3130, 3167, 3685
Zero-point energy: 647.9 kJ/mol
Entropy at 298.15 K (vibrations below 60 cm^-1 counted as 60): 542.0 J/(mol K)
Rotational constants (GHz): 1.442, 0.248, 0.239

## CC(=O)COC(=O)c1ccsc1, C8H8O3S

20
CC(=O)COC(=O)c1ccsc1
O -0.383 -1.019 -0.494
O -1.238 1.060 -0.425
C 0.222 -0.957 2.208
H -0.212 1.623 4.546
S 0.489 -0.608 3.851
C -0.746 -1.076 -1.874
C -0.577 1.219 2.418
H -1.752 -0.692 -2.024
H 1.128 1.171 -1.624
H 0.490 -1.911 1.790
C 0.194 -0.328 -2.809
C -0.166 0.969 3.693
H -1.021 2.143 2.084
O -0.082 -0.309 -3.986
H 2.050 0.664 -3.059
H -0.714 -2.130 -2.139
H 1.966 -0.374 -1.605
C -0.715 0.128 0.133
C -0.354 0.105 1.559
C 1.422 0.322 -2.242

Harmonic vibrations (cm^-1): 24, 38, 53, 99, 140, 170, 174, 278, 312, 334, 445, 461, 467, 503, 565, 592, 639, 712, 761, 764, 787, 839, 842, 885, 898, 920, 937, 1005, 1036, 1094, 1101, 1136, 1216, 1264, 1299, 1308, 1378, 1395, 1443, 1454, 1462, 1474, 1486, 1565, 1778, 1782, 3049, 3090, 3122, 3153, 3169, 3235, 3259, 3263
Zero-point energy: 386.7 kJ/mol
Entropy at 298.15 K (vibrations below 60 cm^-1 counted as 60): 453.0 J/(mol K)
Rotational constants (GHz): 2.410, 0.375, 0.359

## CC(=O)COC(=O)n1cc(CN(B(O)O)C(C)=O)c(NO)n1, C10H15BN4O7

37
CC(=O)COC(=O)n1cc(CN(B(O)O)C(C)=O)c(NO)n1
H -5.899 1.599 3.738
C -1.777 0.649 1.442
N 3.043 -0.422 -1.279
C -4.177 0.448 3.153
H 4.583 2.454 -0.429
B 3.134 -0.594 -2.702
N -0.326 -2.210 -2.039
H -2.114 -2.475 -2.585
H 2.300 -2.354 -1.029
C 2.288 -1.414 -0.485
O 3.873 0.259 -3.471
N -0.939 -0.088 0.617
H -5.342 0.399 4.936
O 2.443 -1.664 -3.229
H 3.836 0.082 -4.410
H 5.187 1.354 -1.693
C -3.941 1.259 1.889
H 2.557 -1.789 -4.170
C -0.293 -1.316 -0.967
O -1.379 1.250 2.405
C -5.030 1.123 4.192
N -1.386 -0.781 -0.477
C 3.534 0.642 -0.517
H -4.441 1.905 4.673
H 3.694 2.229 -1.955
O -3.702 -0.651 3.293
O -3.037 0.618 1.009
H 2.817 -1.554 0.452
H 0.515 -2.138 -2.596
H -4.877 1.347 1.340
H 0.914 0.299 1.602
O 3.332 0.672 0.681
O -1.396 -1.940 -2.934
C 0.411 -0.201 0.796
C 0.880 -0.994 -0.212
C 4.302 1.742 -1.197
H -3.588 2.256 2.157

Harmonic vibrations (cm^-1): 18, 27, 29, 47, 48, 52, 86, 92, 100, 108, 116, 126, 134, 155, 188, 207, 226, 243, 262, 280, 295, 322, 335, 347, 367, 400, 419, 434, 455, 461, 493, 503, 554, 565, 594, 597, 608, 639, 652, 677, 714, 767, 775, 778, 811, 836, 880, 897, 911, 943, 960, 963, 978, 1001, 1010, 1049, 1069, 1071, 1080, 1103, 1141, 1165, 1211, 1219, 1270, 1290, 1310, 1318, 1327, 1373, 1390, 1399, 1404, 1408, 1422, 1429, 1458, 1467, 1475, 1483, 1487, 1487, 1492, 1500, 1538, 1575, 1653, 1742, 1794, 1809, 3044, 3068, 3073, 3104, 3115, 3127, 3152, 3155, 3167, 3178, 3292, 3547, 3821, 3890, 3901
Zero-point energy: 738.8 kJ/mol
Entropy at 298.15 K (vibrations below 60 cm^-1 counted as 60): 671.3 J/(mol K)
Rotational constants (GHz): 0.544, 0.133, 0.115

## CC(=O)CO[C@@]1(Cl)[C@@H]([C@@H](O)[C@H]2CSC[C@@H]2[N+](=O)[O-])C[C@@H]1S, C12H18ClNO5S2

39
CC(=O)CO[C@@]1(Cl)[C@@H]([C@@H](O)[C@H]2CSC[C@@H]2[N+](=O)[O-])C[C@@H]1S
O 2.845 -1.704 3.676
H 0.204 -2.554 0.024
C 0.399 -2.036 -0.911
H -1.589 -1.214 -0.847
H -5.142 1.211 -1.454
H 0.326 -0.265 3.184
C 0.971 -0.598 -0.803
H -1.797 2.352 -2.710
C -0.849 -1.456 -1.608
C -1.798 1.310 -2.388
H 0.784 2.018 2.642
H -4.379 2.231 -2.702
H -4.472 0.492 -2.938
C -0.035 -0.162 -1.883
H 1.709 1.775 4.136
C 3.154 0.197 1.330
C 1.359 -0.011 2.965
H 2.006 -0.483 -1.115
H 3.356 0.373 0.276
O 2.031 -0.365 5.167
S 3.161 1.806 2.199
H 0.990 -2.661 -1.576
H -0.740 -2.448 -3.742
O -0.599 1.077 -1.681
S -1.754 -2.334 -2.877
H 3.936 -0.436 1.740
Cl 0.746 -0.219 -3.518
O -2.909 0.776 -0.346
H 1.831 -1.512 1.500
H 0.916 1.169 0.399
C -4.344 1.272 -2.186
H -1.193 0.367 0.556
C -3.017 1.085 -1.513
C 0.755 0.096 0.542
N 2.160 -0.752 4.018
C 1.611 1.478 3.097
H -1.868 0.685 -3.281
O -0.540 -0.135 1.067
C 1.775 -0.425 1.563

Harmonic vibrations (cm^-1): 24, 29, 41, 47, 52, 69, 79, 88, 106, 117, 128, 140, 161, 187, 194, 220, 234, 247, 281, 283, 309, 334, 351, 378, 405, 434, 453, 482, 499, 522, 536, 583, 592, 633, 649, 679, 686, 694, 708, 733, 816, 826, 830, 854, 871, 875, 888, 913, 931, 951, 967, 977, 999, 1012, 1019, 1042, 1059, 1085, 1102, 1110, 1128, 1134, 1155, 1165, 1176, 1207, 1227, 1230, 1241, 1259, 1264, 1277, 1284, 1307, 1311, 1324, 1332, 1337, 1341, 1356, 1392, 1393, 1404, 1410, 1443, 1468, 1478, 1480, 1485, 1489, 1500, 1606, 1779, 2702, 3022, 3040, 3047, 3083, 3084, 3086, 3092, 3094, 3116, 3117, 3118, 3138, 3141, 3153, 3156, 3169, 3678
Zero-point energy: 795.1 kJ/mol
Entropy at 298.15 K (vibrations below 60 cm^-1 counted as 60): 656.9 J/(mol K)
Rotational constants (GHz): 0.419, 0.132, 0.126

## CC(=O)CO[C@@H]1C[C@H]2CCN[C@@H](S(N)(=O)=O)[C@]2(Cl)C1, C11H19ClN2O4S

38
CC(=O)CO[C@@H]1C[C@H]2CCN[C@@H](S(N)(=O)=O)[C@]2(Cl)C1
H -1.890 -2.917 -0.013
C 0.867 1.180 -1.099
H -1.809 3.805 -2.363
H -0.949 -4.304 -0.536
H 1.277 3.761 -0.922
H -1.142 -2.466 -2.285
C -0.705 4.499 -0.675
H -0.759 -1.276 1.537
C 0.794 -0.905 0.153
C 0.197 -1.746 1.280
H 0.465 3.223 0.552
S 1.118 -1.753 2.827
C -0.397 -2.429 -1.488
H -0.670 -1.762 4.163
H 1.839 1.567 -1.418
C -0.165 -1.000 -1.041
H -0.345 0.399 -2.718
O -0.090 2.227 -1.189
H -2.628 5.054 -1.378
N -0.044 -3.125 0.909
H -0.224 -3.316 3.661
H -2.501 3.358 -0.823
C 0.394 0.033 -2.009
C -2.002 4.168 -1.354
C -0.885 -3.246 -0.287
H 0.857 -3.566 0.752
Cl 2.404 -1.580 -0.312
H 0.530 -2.850 -1.881
O 1.328 -0.393 3.202
O 2.188 -2.682 2.694
C 0.943 0.599 0.337
H 1.233 -0.384 -2.563
H -1.116 -0.606 -0.657
H 1.842 0.864 0.885
C 0.326 3.395 -0.521
H 0.082 0.963 0.903
O -0.449 5.598 -0.240
N 0.083 -2.387 3.917

Harmonic vibrations (cm^-1): 9, 19, 39, 58, 80, 110, 123, 133, 155, 175, 191, 212, 218, 235, 249, 284, 303, 329, 337, 351, 407, 452, 455, 472, 489, 497, 504, 523, 524, 547, 569, 617, 645, 649, 704, 805, 822, 832, 850, 869, 882, 892, 900, 913, 944, 984, 1001, 1018, 1041, 1053, 1084, 1095, 1098, 1114, 1120, 1142, 1155, 1157, 1196, 1202, 1207, 1229, 1244, 1260, 1262, 1269, 1290, 1301, 1322, 1338, 1346, 1357, 1363, 1372, 1386, 1396, 1408, 1416, 1424, 1466, 1474, 1476, 1484, 1489, 1494, 1497, 1507, 1593, 1780, 2981, 3000, 3029, 3030, 3030, 3042, 3046, 3048, 3052, 3077, 3094, 3108, 3124, 3131, 3149, 3170, 3498, 3532, 3652
Zero-point energy: 819.9 kJ/mol
Entropy at 298.15 K (vibrations below 60 cm^-1 counted as 60): 593.7 J/(mol K)
Rotational constants (GHz): 0.506, 0.182, 0.160